Deprotonation enthalpies of CS(=O)(=O)C(=O)CC(=O)c1ccco1 (computed, isolated molecules, 298.15 K, machine-learned potential, ±0.03 eV)

{"ion_formed": "CS(=O)(=O)C(=O)[CH-]C(=O)c1ccco1", "atom": "C", "deprotonation_enthalpy_ev": 14.055}
{"ion_formed": "[CH2-]S(=O)(=O)C(=O)CC(=O)c1ccco1", "atom": "C", "deprotonation_enthalpy_ev": 15.376}